Electron affinities of radicals (computed, gas phase, 298.15 K, machine-learned potential, ±0.6 kcal/mol):

radical	anion	electron affinity (kcal/mol)
CN(C)C1=N[N]C(F)=C1	CN(C)c1cc(F)[n-]n1	53.5
CP(C[S])NS(=O)(=O)c1nn[nH]n1	CP(C[S-])NS(=O)(=O)c1nn[nH]n1	69.0
CP(CS)[N]S(=O)(=O)c1nn[nH]n1	CP(CS)[N-]S(=O)(=O)c1nn[nH]n1	77.9
CP(CS)NS(=O)(=O)C1=N[N]N=N1	CP(CS)NS(=O)(=O)c1nn[n-]n1	118.8
[C]#CC(O)NC(=O)c1ccccc1	[C-]#CC(O)NC(=O)c1ccccc1	81.4
C#CC([O])NC(=O)c1ccccc1	C#CC([O-])NC(=O)c1ccccc1	71.6
C#CC(O)[N]C(=O)c1ccccc1	C#CC(O)[N-]C(=O)c1ccccc1	81.9
CC(C)C1=N[N]C(C(F)(F)F)=C1	CC(C)c1cc(C(F)(F)F)[n-]n1	82.0